**Enthalpies of homolysis (computed, isolated molecules, 298.15 K, machine-learned potential, ±0.5 kcal/mol)**

**C=C(O)CSC**

bond: radicals formed | enthalpy of homolysis (kcal/mol)
- C-O: C=[C]CSC + hydroxyl radical, [OH] | 110.4
- C-C: C=[C]O + [CH2]SC | 95.9
- C-S: [CH2]C(=C)O + C[S] | 62.6
- C-S: C=C(O)C[S] + methyl radical, [CH3] | 75.6
- C-H: [CH]=C(O)CSC + hydrogen atom, [H] | 114.9
- O-H: C=C([O])CSC + hydrogen atom, [H] | 85.7
- C-H: C=C(O)[CH]SC + hydrogen atom, [H] | 85.0
- C-H: [CH2]SCC(=C)O + hydrogen atom, [H] | 95.1

**FC(F)(F)CNCBr**

- C-F: fluorine atom, [F] + F[C](F)CNCBr | 127.7
- C-C: F[C](F)F + [CH2]NCBr | 92.8
- C-N: [CH2]C(F)(F)F + [NH]CBr | 88.4
- C-N: [NH]CC(F)(F)F + [CH2]Br | 88.2
- C-Br: [CH2]NCC(F)(F)F + bromine atom, [Br] | 68.0
- C-H: FC(F)(F)[CH]NCBr + hydrogen atom, [H] | 94.0
- N-H: FC(F)(F)C[N]CBr + hydrogen atom, [H] | 100.3
- C-H: FC(F)(F)CN[CH]Br + hydrogen atom, [H] | 97.4

**C=CC1CC1C#CC**

- C-C: vinyl radical, [CH]=C + CC#CC1[CH]C1 | 110.6
- C-C: C=CC1[CH]C1 + [C]#CC | 133.1
- C-C: [C]#CC1CC1C=C + methyl radical, [CH3] | 123.2
- C-H: [CH]=CC1CC1C#CC + hydrogen atom, [H] | 111.4
- C-H: C=[C]C1CC1C#CC + hydrogen atom, [H] | 107.2
- C-H: C=C[C]1CC1C#CC + hydrogen atom, [H] | 96.6
- C-H: C=CC1[CH]C1C#CC + hydrogen atom, [H] | 109.6
- C-H: C=CC1C[C]1C#CC + hydrogen atom, [H] | 98.5
- C-H: [CH2]C#CC1CC1C=C + hydrogen atom, [H] | 90.5

**NC(=O)C1COC(O)C1**

- C-N: amino radical, [NH2] + O=[C]C1COC(O)C1 | 100.9
- C-C: N[C]=O + OC1C[CH]CO1 | 86.9
- C-O: NC(=O)C1C[CH]OC1 + hydroxyl radical, [OH] | 100.1
- N-H: [NH]C(=O)C1COC(O)C1 + hydrogen atom, [H] | 113.0
- C-H: NC(=O)[C]1COC(O)C1 + hydrogen atom, [H] | 93.5
- C-H: NC(=O)C1[CH]OC(O)C1 + hydrogen atom, [H] | 93.4
- C-H: NC(=O)C1CO[C](O)C1 + hydrogen atom, [H] | 98.1
- O-H: NC(=O)C1COC([O])C1 + hydrogen atom, [H] | 107.4
- C-H: NC(=O)C1[CH]C(O)OC1 + hydrogen atom, [H] | 100.6

**Brc1cnccn1**

- C-Br: bromine atom, [Br] + [c]1cnccn1 | 76.9
- C-H: Brc1[c]nccn1 + hydrogen atom, [H] | 108.7
- C-H: Brc1cn[c]cn1 + hydrogen atom, [H] | 108.8
- C-H: Brc1cnc[c]n1 + hydrogen atom, [H] | 108.5

**Sc1cccnc1Cl**

- C-S: sulfanyl radical, [SH] + Clc1[c]cccn1 | 89.2
- C-Cl: Sc1[c]nccc1 + chlorine atom, [Cl] | 92.6
- S-H: [S]c1cccnc1Cl + hydrogen atom, [H] | 83.1
- C-H: Sc1[c]ccnc1Cl + hydrogen atom, [H] | 113.0
- C-H: Sc1c[c]cnc1Cl + hydrogen atom, [H] | 114.1
- C-H: Sc1cc[c]nc1Cl + hydrogen atom, [H] | 109.0